**Bonds broken and formed, calculated (isolated molecules, 298.15 K, bond dissociation enthalpies in kJ/mol, ±1.8 kJ/mol)**

CCC=CF + ClCl (chlorine) → CCl (chloromethane) + FC=CCCl: ΔH -82 kJ/mol
  broken: C-C in CCC=CF 314, Cl-Cl in ClCl (chlorine) 242
  formed: C-Cl in CCl (chloromethane) 350, C-Cl in FC=CCCl 288